Enthalpies of isomers of C14H16BrN5O2 (calculated, gas phase, 298.15 K, ±0.9 kcal/mol):

isomer: ΔH relative to the lowest isomer listed (kcal/mol)
- C=Cc1nc(NC(=O)C2CCOCC2)c2nn[nH]c2c1CBr: 0.0
- CN[C@@]1([N+](=O)[O-])CC[C@@](Br)(C#Cn2cccn2)C[C@H](C#N)C1: 104.6